Effects of one substituent (computed, isolated molecules, 298.15 K, ±0.5 kcal/mol)

**Bond dissociation enthalpy**

substituent,molecule,product,bond dissociation enthalpy (kcal/mol)
aminomethyl,CC(CCCN)C(=O)O,C[C](CCCN)C(=O)O + [H],88.8
acetamido,CC(=O)NCCC(C)C(=O)O,C[C](CCNC(C)=O)C(=O)O + [H],89.1
methylsulfonyl,CC(CCS(C)(=O)=O)C(=O)O,C[C](CCS(C)(=O)=O)C(=O)O + [H],89.6
hydroxy,CC(CCO)C(=O)O,C[C](CCO)C(=O)O + [H],89.8
methoxycarbonyl,COC(=O)CCC(C)C(=O)O,COC(=O)CC[C](C)C(=O)O + [H],90.3
isopropyl,CC(C)CCC(C)C(=O)O,C[C](CCC(C)C)C(=O)O + [H],90.3
carboxy,CC(CCC(=O)O)C(=O)O,C[C](CCC(=O)O)C(=O)O + [H],90.4
fluoro,CC(CCF)C(=O)O,C[C](CCF)C(=O)O + [H],90.5
acetoxy,CC(=O)OCCC(C)C(=O)O,C[C](CCOC(C)=O)C(=O)O + [H],90.6
amino,CC(CCN)C(=O)O,C[C](CCN)C(=O)O + [H],90.6
cyano,CC(CCC#N)C(=O)O,C[C](CCC#N)C(=O)O + [H],90.7
methylthio,CSCCC(C)C(=O)O,CSCC[C](C)C(=O)O + [H],90.7
chloro,CC(CCCl)C(=O)O,C[C](CCCl)C(=O)O + [H],90.7
vinyl,C=CCCC(C)C(=O)O,C=CCC[C](C)C(=O)O + [H],90.7
phenyl,CC(CCc1ccccc1)C(=O)O,C[C](CCc1ccccc1)C(=O)O + [H],90.8
ethyl,CCCCC(C)C(=O)O,CCCC[C](C)C(=O)O + [H],91.0
formyl,CC(CCC=O)C(=O)O,C[C](CCC=O)C(=O)O + [H],91.3
nitro,CC(CC[N+](=O)[O-])C(=O)O,C[C](CC[N+](=O)[O-])C(=O)O + [H],91.5
bromo,CC(CCBr)C(=O)O,C[C](CCBr)C(=O)O + [H],91.6
dimethylamino,CC(CCN(C)C)C(=O)O,C[C](CCN(C)C)C(=O)O + [H],91.7

substituent,molecule,product,bond dissociation enthalpy (kcal/mol)
dimethylamino,CC(C)c1ccc(N(C)C)nc1,CC(C)c1[c]nc(N(C)C)cc1 + [H],105.9
aminomethyl,CC(C)c1ccc(CN)nc1,CC(C)c1[c]nc(CN)cc1 + [H],106.1
ethynyl,C#Cc1ccc(C(C)C)cn1,C#Cc1ccc(C(C)C)[c]n1 + [H],106.4
methoxycarbonyl,COC(=O)c1ccc(C(C)C)cn1,COC(=O)c1ccc(C(C)C)[c]n1 + [H],106.4
isopropyl,CC(C)c1ccc(C(C)C)nc1,CC(C)c1[c]nc(C(C)C)cc1 + [H],106.6
acetyl,CC(=O)c1ccc(C(C)C)cn1,CC(=O)c1ccc(C(C)C)[c]n1 + [H],106.8
cyclopropyl,CC(C)c1ccc(C2CC2)nc1,CC(C)c1[c]nc(C2CC2)cc1 + [H],106.8
amino,CC(C)c1ccc(N)nc1,CC(C)c1[c]nc(N)cc1 + [H],106.8
formyl,CC(C)c1ccc(C=O)nc1,CC(C)c1[c]nc(C=O)cc1 + [H],107.1
mercapto,CC(C)c1ccc(S)nc1,CC(C)c1[c]nc(S)cc1 + [H],107.1
carbamoyl,CC(C)c1ccc(C(N)=O)nc1,CC(C)c1[c]nc(C(N)=O)cc1 + [H],107.2
methylsulfonyl,CC(C)c1ccc(S(C)(=O)=O)nc1,CC(C)c1[c]nc(S(C)(=O)=O)cc1 + [H],107.3
methoxy,COc1ccc(C(C)C)cn1,COc1ccc(C(C)C)[c]n1 + [H],107.5
chloro,CC(C)c1ccc(Cl)nc1,CC(C)c1[c]nc(Cl)cc1 + [H],107.5
bromo,CC(C)c1ccc(Br)nc1,CC(C)c1[c]nc(Br)cc1 + [H],107.5
acetamido,CC(=O)Nc1ccc(C(C)C)cn1,CC(=O)Nc1ccc(C(C)C)[c]n1 + [H],107.9
nitro,CC(C)c1ccc([N+](=O)[O-])nc1,CC(C)c1[c]nc([N+](=O)[O-])cc1 + [H],107.9
trifluoromethyl,CC(C)c1ccc(C(F)(F)F)nc1,CC(C)c1[c]nc(C(F)(F)F)cc1 + [H],108.0
fluoro,CC(C)c1ccc(F)nc1,CC(C)c1[c]nc(F)cc1 + [H],108.1
carboxy,CC(C)c1ccc(C(=O)O)nc1,CC(C)c1[c]nc(C(=O)O)cc1 + [H],108.2

**Exchange of bromine for amino with N**

substituent,molecule,product,reaction enthalpy (kcal/mol)
vinyl,C=CCCC(Br)NC(C)=O,C=CCCC(N)NC(C)=O + Br,2.6
formyl,CC(=O)NC(Br)CCC=O,CC(=O)NC(N)CCC=O + Br,2.8
H,CCC(Br)NC(C)=O,CCC(N)NC(C)=O + Br,2.8
isopropenyl,C=C(C)CCC(Br)NC(C)=O,C=C(C)CCC(N)NC(C)=O + Br,2.9
amino,CC(=O)NC(Br)CCN,CC(=O)NC(N)CCN + Br,3.0
fluoro,CC(=O)NC(Br)CCF,CC(=O)NC(N)CCF + Br,3.1